Reaction energies, calculated (isolated molecules, 298.15 K, ±0.6 kcal/mol)

reaction                                                                    ΔH (kcal/mol)  Gibbs energy of reaction (kcal/mol)
CCc1ccnc(Cl)c1 + chlorine, ClCl = ClCCc1ccnc(Cl)c1 + hydrogen chloride, Cl  -27.8          -27.4